Calculated electron affinities of radicals (isolated molecules, 298.15 K, ±1.9 kJ/mol):

| radical | anion | electron affinity (kJ/mol) |
| --- | --- | --- |
| C#CC(=C=O)CC[O] | C#CC(=C=O)CC[O-] | 209.4 |
| O=C[C](Cl)Cl | O=C[C-](Cl)Cl | 220.2 |
| [C]#CC(=C=O)CC=C | [C-]#CC(=C=O)CC=C | 272.8 |
| [C]#CC(=C=O)CCO | [C-]#CC(=C=O)CCO | 294.4 |
| [S]C(Cl)Cl | [S-]C(Cl)Cl | 306.3 |